Bonds broken and formed, computed (isolated molecules, 298.15 K, bond dissociation enthalpies in kcal/mol, ±0.5 kcal/mol):

O=CCCC(=O)C(=O)O + Br → O=CCCBr + O=CC(=O)O
Broken: C-C in O=CCCC(=O)C(=O)O 88.8, Br-H in Br 87.2
Formed: C-Br in O=CCCBr 70.1, C-H in O=CC(=O)O 91.2
ΔH = 176.0 - 161.3 = 14.7 kcal/mol

CCC(CF)=NC + CCl → C + CCC(CF)=NCCl
Broken: H-C in CCC(CF)=NC 87.1, C-Cl in CCl 83.6
Formed: H-C in C 104.7, C-Cl in CCC(CF)=NCCl 70.9
ΔH = 170.7 - 175.6 = -4.9 kcal/mol